Geometry, calculated (gas phase, Å, at the energy minimum)

**C=C[C@H](S/C=C\N(C)C)C(=C)C, C10H17NS**

Rotational constants (GHz): 1.066, 0.572, 0.520

29
C=C[C@H](S/C=C\N(C)C)C(=C)C
H -0.411 -0.265 0.736
H -1.685 3.595 -1.478
H -1.685 -3.231 2.492
H -2.848 1.295 -1.617
H 3.630 -1.615 0.619
H 1.286 1.188 1.102
H -2.106 -0.040 -0.730
C 0.178 -1.133 0.437
C 0.363 0.115 -2.047
H 1.135 0.058 -2.800
C -1.147 3.172 -0.621
H -1.714 3.393 0.282
S -0.129 -1.420 -1.362
C -0.033 1.351 -1.678
C 1.633 -0.849 0.691
C 2.608 -1.979 0.548
C -1.338 -2.329 2.010
H 2.480 -2.479 -0.413
C -0.335 -2.354 1.134
H -1.833 -1.402 2.267
H -0.176 3.655 -0.542
H 0.500 2.179 -2.134
N -0.976 1.734 -0.736
H 2.458 -2.725 1.330
H 0.143 -3.296 0.889
H -2.809 1.325 0.158
H 3.052 0.631 1.184
C 2.012 0.391 1.011
C -2.253 1.036 -0.733

**O=C(Nc1cc(F)nc(/N=C/C2CCCCC2)n1)c1ccccc1, C18H19FN4O**

Rotational constants (GHz): 0.480, 0.080, 0.070

43
O=C(Nc1cc(F)nc(/N=C/C2CCCCC2)n1)c1ccccc1
F 3.598 -0.664 -2.553
C 3.951 -2.484 4.792
C 3.246 -1.504 2.645
H 4.711 -2.994 4.218
H -3.471 2.104 -5.857
C 2.012 -0.797 0.611
H -1.315 2.211 -4.608
H 0.048 1.760 -2.553
C -3.475 2.183 -4.769
C 0.583 -0.107 -1.006
H -3.332 1.023 -1.004
H -3.236 -0.099 -2.340
H 4.531 -3.317 6.677
H -5.495 0.929 -2.252
H -5.599 1.842 -4.574
N 0.778 -0.407 0.272
C -2.158 1.718 -2.671
C 3.065 -1.641 4.122
H 1.268 -0.952 2.465
C 3.847 -2.656 6.165
N 2.135 -1.060 1.965
N 1.495 -0.175 -1.985
O 4.295 -1.776 2.096
C 2.088 -0.954 4.843
H 4.032 -1.256 -0.048
C 1.992 -1.121 6.220
C -0.836 1.245 -2.165
H -4.790 2.533 -2.342
C 2.867 -1.975 6.880
H -3.564 3.246 -4.527
H 1.418 -0.260 4.353
C -2.162 1.652 -4.205
H -2.241 2.778 -2.394
H 1.240 -0.578 6.774
C -3.345 0.960 -2.092
C -4.656 1.494 -2.660
H -2.029 0.608 -4.507
N -0.721 0.279 -1.344
C 2.680 -0.581 -1.599
C -4.666 1.433 -4.183
C 3.046 -0.921 -0.311
H 2.789 -2.104 7.950
H -4.621 0.386 -4.500

**O=C(Nc1cc(F)nc(/N=C\C2CCCCC2)n1)c1ccccc1, C18H19FN4O**

Rotational constants (GHz): 0.419, 0.098, 0.090

43
O=C(Nc1cc(F)nc(/N=C\C2CCCCC2)n1)c1ccccc1
C -2.012 2.337 1.308
C -0.191 2.442 2.993
N -1.430 -0.173 -0.617
H 0.412 -8.051 -1.188
H 2.460 4.666 3.117
N -2.498 1.627 0.372
H -0.921 -2.428 -0.720
C 1.043 4.645 1.485
C 1.350 -5.039 -2.421
C -0.772 -4.879 -1.285
C -0.181 0.147 -2.640
H 0.799 4.971 3.595
H -0.879 2.984 3.650
N -0.491 -2.022 -1.534
H -2.727 2.726 2.033
H 2.135 -4.554 -2.982
H 0.413 -0.233 -3.449
H 1.485 2.708 4.321
C 1.405 -6.394 -2.126
C -0.512 1.483 -2.505
H 1.928 2.292 2.675
C -0.386 4.199 1.194
H 0.060 2.122 0.881
H 1.152 5.706 1.259
C 0.371 -6.995 -1.414
H -0.308 1.379 3.213
O 0.937 -2.390 -3.273
C -0.719 -6.239 -1.000
C 1.238 2.893 3.275
H -1.082 4.794 1.794
N -1.224 2.013 -1.541
H 2.250 -6.982 -2.454
C 1.427 4.366 2.934
H 1.726 4.107 0.821
C 0.281 -2.822 -2.347
C 0.267 -4.273 -1.991
C -1.658 1.133 -0.628
H -0.638 4.360 0.146
C -0.582 2.716 1.538
H -1.644 -4.314 -0.983
C -0.686 -0.654 -1.622
H -1.532 -6.706 -0.463
F -0.067 2.332 -3.422

**NC(=S)CBr, C2H4BrNS**

Rotational constants (GHz): 8.654, 0.998, 0.900

9
NC(=S)CBr
S -0.070 2.250 0.011
N -0.373 -0.016 -1.309
H -0.376 -1.022 -1.354
H -0.635 0.531 -2.109
H -0.303 0.048 1.862
C 0.319 -0.219 1.017
Br 0.150 -2.154 0.802
H 1.360 -0.035 1.258
C -0.073 0.616 -0.178